Calculated conformers (gas phase, atoms numbered as in the SMILES, hydrogens last, machine-learned potential, ±0.004 eV)

**C[C@@H]1CC[C@@H]2S[C@](Cl)(CCO)CCC[C@H]2C1**

conformer,shape,energy above the lowest (eV)
1,S6-C7-C9-C10 61°; C7-C9-C10-O11 -80°; C9-C10-O11-H30 69°,0.000
2,S6-C7-C9-C10 59°; C7-C9-C10-O11 177°; C9-C10-O11-H30 179°,0.053
3,S6-C7-C9-C10 180°; C7-C9-C10-O11 79°; C9-C10-O11-H30 180°,0.070
4,S6-C7-C9-C10 -63°; C7-C9-C10-O11 -80°; C9-C10-O11-H30 -179°,0.087
5,S6-C7-C9-C10 54°; C7-C9-C10-O11 -179°; C9-C10-O11-H30 -178°; C1 on C2 axial; S6 on C5 equatorial; C14 on C15 equatorial,0.128

**C[C@@H]1CC[C@@H]2SC[C@@H](C=O)C[C@]12C(=O)O**

conformer,shape,energy above the lowest (eV)
1,C7-C8-C9-O10 -12°; C11-C12-C13-O14 -16°; C12-C13-O15-H31 179°; C4 on C5 axial; C9 on C8 axial; C13 on C12 axial; C2 on C12 equatorial,0.000
2,C7-C8-C9-O10 -9°; C11-C12-C13-O14 170°; C12-C13-O15-H31 180°; C4 on C5 axial; C9 on C8 axial; C13 on C12 axial; C2 on C12 equatorial,0.058
3,C7-C8-C9-O10 -11°; C11-C12-C13-O14 -17°; C12-C13-O15-H31 177°,0.078
4,C7-C8-C9-O10 145°; C11-C12-C13-O14 92°; C12-C13-O15-H31 173°,0.105
5,C7-C8-C9-O10 149°; C11-C12-C13-O14 176°; C12-C13-O15-H31 25°; C4 on C5 axial; C9 on C8 axial; C13 on C12 axial; C2 on C12 equatorial; hydrogen bond O15-H···O10 1.79 Å,0.165

**C[C@@H]1CC[C@H]2SC[C@@H](C=O)C[C@@]12C(=O)O**

conformer,shape,energy above the lowest (eV)
1,C7-C8-C9-O10 115°; C11-C12-C13-O14 27°; C12-C13-O15-H31 -179°; C4 on C5 axial; C9 on C8 equatorial; C13 on C12 axial; C2 on C12 equatorial,0.000
2,C7-C8-C9-O10 119°; C11-C12-C13-O14 -147°; C12-C13-O15-H31 177°; C4 on C5 axial; C9 on C8 equatorial; C13 on C12 axial; C2 on C12 equatorial,0.005
3,C7-C8-C9-O10 158°; C11-C12-C13-O14 -140°; C12-C13-O15-H31 178°; C4 on C5 equatorial; C9 on C8 axial; C13 on C12 equatorial; C2 on C12 axial,0.060
4,C7-C8-C9-O10 2°; C11-C12-C13-O14 76°; C12-C13-O15-H31 8°; C4 on C5 axial; C9 on C8 equatorial; C13 on C12 axial; C2 on C12 equatorial,0.065
5,C7-C8-C9-O10 -9°; C11-C12-C13-O14 -128°; C12-C13-O15-H31 178°,0.089

**C[C@@H]1CCC[C@@](Br)(C#N)[C@H]1F**

conformer,shape,energy above the lowest (eV)
1,C1 on C2 equatorial; Br7 on C6 equatorial; C8 on C6 axial; F11 on C10 equatorial,0.000
2,C1 on C2 axial; Br7 on C6 axial; C8 on C6 equatorial; F11 on C10 axial,0.168
3,differs in other angles,0.317

**C[C@@H]1CCC[C@](Br)(C#N)[C@@H]1F**

conformer,shape,energy above the lowest (eV)
1,C1 on C2 equatorial; Br7 on C6 axial; C8 on C6 equatorial; F11 on C10 axial,0.000
2,C1 on C2 axial; Br7 on C6 equatorial; C8 on C6 axial; F11 on C10 equatorial,0.106
3,differs in other angles,0.261
4,differs in other angles,0.314

**C[C@@H]1CCC[C@](Br)(C#N)[C@H]1F**

conformer,shape,energy above the lowest (eV)
1,C1 on C2 equatorial; Br7 on C6 axial; C8 on C6 equatorial; F11 on C10 equatorial,0.000
2,C1 on C2 axial; Br7 on C6 equatorial; C8 on C6 axial; F11 on C10 axial,0.074
3,differs in other angles,0.256